Conformers (calculated, isolated molecules, atoms numbered as in the SMILES, hydrogens last, ±0.4 kJ/mol):

**CS[C@H]1N[C@H]1C(F)F**

conformer,shape,relative energy (kJ/mol)
1,C1-S2-C3-N4 -157°; N4-C5-C6-F7 152°,0.0
2,C1-S2-C3-N4 68°; N4-C5-C6-F7 153°,0.4
3,C1-S2-C3-N4 77°; N4-C5-C6-F7 162°,4.0
4,C1-S2-C3-N4 -154°; N4-C5-C6-F7 162°,5.4
5,C1-S2-C3-N4 78°; N4-C5-C6-F7 5°,10.4

**CS[C@H]1N[C@H]1C1CC1**

conformer,shape,relative energy (kJ/mol)
1,C1-S2-C3-N4 78°; N4-C5-C6-C7 -99°,0.0
2,C1-S2-C3-N4 78°; N4-C5-C6-C7 11°,0.4
3,C1-S2-C3-N4 69°; N4-C5-C6-C7 -180°,2.0
4,C1-S2-C3-N4 -150°; N4-C5-C6-C7 -179°,3.7
5,C1-S2-C3-N4 -153°; N4-C5-C6-C7 -59°,3.8

**CS[C@H]1N[C@@H]1C=O**

conformer,shape,relative energy (kJ/mol)
1,C1-S2-C3-N4 72°; N4-C5-C6-O7 -14°,0.0
2,C1-S2-C3-N4 -35°; N4-C5-C6-O7 -13°,1.0
3,C1-S2-C3-N4 -159°; N4-C5-C6-O7 -15°,1.9
4,C1-S2-C3-N4 82°; N4-C5-C6-O7 155°,2.5
5,C1-S2-C3-N4 -144°; N4-C5-C6-O7 157°,6.5

**CS[C@H]1N[C@H]1CO**

conformer,shape,relative energy (kJ/mol)
1,C1-S2-C3-N4 71°; N4-C5-C6-O7 18°; C5-C6-O7-H16 68°; hydrogen bond N4-H···O7 2.26 Å,0.0
2,C1-S2-C3-N4 70°; N4-C5-C6-O7 -73°; C5-C6-O7-H16 61°,2.7
3,C1-S2-C3-N4 60°; N4-C5-C6-O7 152°; C5-C6-O7-H16 -73°,3.9
4,C1-S2-C3-N4 83°; N4-C5-C6-O7 157°; C5-C6-O7-H16 -65°,5.8
5,C1-S2-C3-N4 -175°; N4-C5-C6-O7 141°; C5-C6-O7-H16 -76°,6.4

**CS[C@H]1N[C@@H]1CO**

conformer,shape,relative energy (kJ/mol)
1,C1-S2-C3-N4 80°; N4-C5-C6-O7 71°; C5-C6-O7-H16 -56°,0.0
2,C1-S2-C3-N4 -145°; N4-C5-C6-O7 -34°; C5-C6-O7-H16 43°; hydrogen bond O7-H···N4 2.20 Å,2.5
3,C1-S2-C3-N4 80°; N4-C5-C6-O7 -158°; C5-C6-O7-H16 59°,5.7
4,C1-S2-C3-N4 70°; N4-C5-C6-O7 -37°; C5-C6-O7-H16 175°,9.0
5,C1-S2-C3-N4 71°; N4-C5-C6-O7 -39°; C5-C6-O7-H16 -83°,9.9

**CS[C@H]1N[C@H]1O**

conformer,shape,relative energy (kJ/mol)
1,C1-S2-C3-N4 57°; N4-C5-O6-H13 47°,0.0
2,C1-S2-C3-N4 -153°; N4-C5-O6-H13 46°,0.4
3,C1-S2-C3-N4 -157°; N4-C5-O6-H13 63°,5.5
4,C1-S2-C3-N4 87°; N4-C5-O6-H13 -89°,14.8